Geometry, computed (gas phase, Å, at the energy minimum)

COC(=O)C/C=C\CN[N+](=O)[O-], C6H10N2O4:

22
C6H10N2O4
C -1.3732 -0.8443 -1.1165
H -1.6220 0.2692 1.3734
H -1.9435 1.1375 -0.4958
H -0.8712 -2.4208 0.1490
C 0.4582 -0.0064 1.4741
H -2.3773 0.7409 -2.1555
H 3.0661 -0.2833 1.5922
H 0.3138 1.3854 -1.1217
O 1.3112 1.1746 -3.1795
C -0.9359 -0.5759 1.3579
C 2.5333 -0.1494 2.5293
O 1.1844 -0.6275 2.4026
H -1.4096 -1.5065 -1.9715
C -1.6175 0.6124 -1.3908
N -0.4207 1.3313 -1.8211
O -0.6056 0.3621 -3.8143
N 0.1325 0.9125 -3.0121
H 2.5327 0.9035 2.7955
H 2.9767 -0.7471 3.3161
O 0.8805 0.8995 0.7935
C -1.0715 -1.3593 0.0783
H -1.1416 -1.2084 2.2167

Rotational constants (GHz): 1.607, 0.521, 0.433

COC(=O)C/C=C/COC(C)=O, C8H12O4:

24
C8H12O4
H 1.0450 -2.9618 4.5491
C 0.3466 0.2013 0.6831
O -0.0078 -1.0183 3.1960
O -1.7016 1.1329 -3.1039
H 0.5292 0.9784 1.4162
H 2.0245 -1.0982 0.9621
C -0.1897 2.6874 -4.1487
C 0.5368 -1.6585 2.3348
H 0.9185 -4.5352 3.7133
O 0.8920 -2.9450 2.4769
C 0.5598 -3.5134 3.7485
C -0.3805 0.4709 -0.3996
H -0.6926 2.4292 -5.0735
C -0.8609 1.9903 -3.0039
H -2.0443 1.7550 -0.7984
C -0.9668 1.8176 -0.6563
O -0.3910 2.4382 -1.8265
H -0.7388 2.5001 0.1573
H -0.5869 -0.2980 -1.1345
H -0.5159 -3.4889 3.9009
H -0.2007 3.7629 -3.9923
C 0.9320 -1.1414 0.9732
H 0.6424 -1.8752 0.2223
H 0.8505 2.3698 -4.1960

Rotational constants (GHz): 3.294, 0.266, 0.260

COC(=O)C/C=C\COC(C)=O, C8H12O4:

24
C8H12O4
C 1.4764 4.1124 0.0409
H -1.2630 -3.7027 -2.7074
C -1.4039 -0.6259 0.5274
C -0.2982 -0.9465 1.4769
H -2.7801 -3.4978 -1.7847
H 1.6561 -0.7553 2.1586
C 1.4451 0.4503 0.3207
H 1.2594 4.4159 1.0615
H -2.2707 -0.2438 1.0593
H 1.0826 0.1085 -0.6527
O 1.8855 2.7405 0.0060
H -1.1067 0.0939 -0.2271
C -1.6953 -3.5227 -1.7295
H -0.5527 -1.6157 2.2898
O -0.0952 2.2168 0.9189
C -1.1679 -2.2304 -1.1820
O -0.2227 -1.6258 -1.6245
H 2.3120 4.6750 -0.3586
C 0.9718 1.8765 0.4760
H 2.5309 0.4493 0.2775
O -1.8818 -1.8297 -0.1178
H 0.5884 4.2558 -0.5691
C 0.9441 -0.4688 1.3949
H -1.4140 -4.3298 -1.0548

Rotational constants (GHz): 2.066, 0.415, 0.398

COC(=O)C/C=C\COP(=O)(OC)OC, C8H15O6P:

30
C8H15O6P
C -0.0517 -1.2799 1.5615
C -1.1695 3.6069 -2.3174
H -3.2415 -4.0502 2.6756
O -0.5709 1.5304 -0.0789
H -0.5501 -0.3906 1.1636
C 1.7246 -1.1077 -0.2183
H 2.8209 3.6208 0.4410
P 0.3280 1.8444 -1.1892
H 2.1188 -1.6457 1.7489
H 2.7642 1.8475 0.3119
C 1.3540 -1.3549 1.0392
H -2.0737 -4.7714 1.5321
O -1.7494 -2.8106 2.1339
C 2.1693 2.7583 0.3576
O 1.1203 0.6236 -1.7728
H -0.2421 -0.7636 -1.0160
O 1.4285 2.9235 -0.8580
H -1.9342 3.4157 -1.5681
C 0.7979 -0.7190 -1.3200
O -0.3317 2.4535 -2.4736
H -0.5677 4.4657 -2.0281
C -2.6382 -3.8801 1.7917
H 2.7722 -1.1838 -0.4842
C -0.8975 -2.4637 1.1564
H 1.4902 2.7119 1.2058
H -3.2625 -3.5964 0.9483
H -1.6276 3.7842 -3.2836
H -0.0603 -1.1994 2.6451
O -0.8570 -3.0156 0.0863
H 0.9367 -1.3540 -2.1908

Rotational constants (GHz): 0.998, 0.262, 0.243

COC(=O)C/C=C/COS(C)(=O)=O, C7H12O5S:

25
C7H12O5S
H -2.7171 1.2656 2.9935
O 1.1528 0.9867 -2.9713
H -1.6845 1.1540 -2.5689
S 0.1807 -0.0219 -3.2446
O -0.7231 0.7618 3.2820
H -1.9714 1.6987 4.5577
H 1.4884 -0.1773 2.6224
C 1.3181 -0.4349 0.4941
C -1.2143 0.2412 -2.2113
C 1.7747 -1.4346 -1.7251
H -1.8878 -0.6022 -2.3301
H -1.5976 2.6351 3.0832
C 1.1840 -1.4510 -0.3565
O 0.7434 -1.4207 -2.7461
H 0.3403 -1.4047 2.1341
H 1.8583 0.4505 0.1771
H 2.4226 -0.5738 -1.8680
H -0.8931 0.3621 -1.1806
O -0.2754 -0.2573 -4.5679
O -0.9577 1.1035 1.0770
H 0.6176 -2.3315 -0.0717
C 0.7378 -0.4229 1.8708
C -1.8287 1.6527 3.4850
C -0.3957 0.5678 1.9989
H 2.3276 -2.3469 -1.9336

Rotational constants (GHz): 1.450, 0.322, 0.283